## Conformers of C=C[C@H](CCO)S/C=C/S(C)(=O)=O (computed, isolated molecules, atoms numbered as in the SMILES, hydrogens last, ±0.4 kJ/mol)

{"conformer": "1", "shape": "C1-C2-C3-C4 -126°; C2-C3-C4-C5 173°; C3-C4-C5-O6 -59°; C4-C5-O6-H22 177°; C2-C3-S7-C8 -63°", "delta_e_kj_per_mol": 0.00}
{"conformer": "2", "shape": "C1-C2-C3-C4 -125°; C2-C3-C4-C5 171°; C3-C4-C5-O6 80°; C4-C5-O6-H22 -67°; C2-C3-S7-C8 -66°", "delta_e_kj_per_mol": 3.98}
{"conformer": "3", "shape": "C1-C2-C3-C4 -128°; C2-C3-C4-C5 64°; C3-C4-C5-O6 175°; C4-C5-O6-H22 68°; C2-C3-S7-C8 -62°", "delta_e_kj_per_mol": 4.17}
{"conformer": "4", "shape": "C1-C2-C3-C4 -122°; C2-C3-C4-C5 54°; C3-C4-C5-O6 55°; C4-C5-O6-H22 -88°; C2-C3-S7-C8 64°", "delta_e_kj_per_mol": 7.41}
{"conformer": "5", "shape": "C1-C2-C3-C4 -117°; C2-C3-C4-C5 -177°; C3-C4-C5-O6 -55°; C4-C5-O6-H22 -69°; C2-C3-S7-C8 -150°", "delta_e_kj_per_mol": 7.41}